Computed bonds broken and formed (gas phase, 298.15 K, bond dissociation enthalpies in kJ/mol, ±2 kJ/mol)

Cc1ccc(CC(F)[SiH3])cc1 + Cl (hydrogen chloride) -> Cc1ccc(CCl)cc1 + FC[SiH3]
Broken: C-C in Cc1ccc(CC(F)[SiH3])cc1 308, Cl-H in Cl (hydrogen chloride) 431
Formed: C-Cl in Cc1ccc(CCl)cc1 300, C-H in FC[SiH3] 396
ΔH = 739 - 696 = 43 kJ/mol